Heats of reaction (computed, isolated molecules, 298.15 K, machine-learned potential, ±3 kJ/mol)

reaction: type; reaction enthalpy (kJ/mol)
C=CC(CN(C)C)C(=O)NCBr + C=CC=C = CN(C)CC(C(=O)NCBr)C1CC=CCC1: Diels-Alder reaction with 1,3-butadiene; -153.2
C=CC(CN(C)C)C(=O)NCBr + C = C=CC + CN(C)CCC(=O)NCBr: exchange of groups with methane; 11.0